Bond lengths and angles of C#CC(=O)/C(C)=C/C=C, computed (isolated molecules, atoms numbered as in the SMILES, hydrogens last)

bond: length (Å)
- C1#C2: 1.206
- C2-C3: 1.460
- C3=O4: 1.218
- C3-C5: 1.479
- C5-C6: 1.496
- C5=C7: 1.350
- C7-C8: 1.449
- C8=C9: 1.340
- C1-H10: 1.062
- C6-H11: 1.089
- C6-H12: 1.089
- C6-H13: 1.085
- C7-H14: 1.084
- C8-H15: 1.081
- C9-H16: 1.080
- C9-H17: 1.082

angle: value (degrees)
- C1-C2-C3: 177.6
- C2-C3-O4: 119.7
- C2-C3-C5: 118.7
- O4-C3-C5: 121.7
- C3-C5-C6: 114.6
- C3-C5-C7: 119.2
- C6-C5-C7: 126.1
- C5-C7-C8: 126.5
- C7-C8-C9: 122.0